Vibrations (calculated, isolated molecules, harmonic)

CO[C@]1(F)O[C@@H](O)O[C@H]1N, C4H8FNO4:

Harmonic vibrations (cm^-1): 29, 86, 114, 165, 194, 266, 306, 338, 353, 426, 443, 508, 549, 580, 628, 706, 772, 792, 798, 950, 992, 1050, 1063, 1076, 1161, 1182, 1189, 1201, 1263, 1279, 1298, 1339, 1375, 1380, 1467, 1482, 1506, 1509, 1522, 1667, 3061, 3085, 3117, 3143, 3176, 3544, 3640, 3800
Zero-point energy: 88.0 kcal/mol
Entropy at 298.15 K (vibrations below 60 cm^-1 counted as 60): 407.2 J/(mol K)
Rotational constants (GHz): 1.924, 1.263, 0.944

CO[C@]1(F)O[C@@H](O)O[C@@H]1N, C4H8FNO4:

Harmonic vibrations (cm^-1): 61, 89, 134, 170, 182, 219, 293, 319, 390, 426, 448, 487, 569, 588, 632, 721, 755, 806, 896, 979, 1003, 1041, 1061, 1090, 1137, 1171, 1189, 1199, 1227, 1260, 1301, 1345, 1368, 1398, 1444, 1468, 1487, 1505, 1522, 1646, 3062, 3096, 3139, 3146, 3175, 3534, 3628, 3801
Zero-point energy: 88.1 kcal/mol
Entropy at 298.15 K (vibrations below 60 cm^-1 counted as 60): 406.7 J/(mol K)
Rotational constants (GHz): 2.009, 1.211, 0.978